Deprotonation enthalpies (computed, gas phase, 298.15 K, from a machine-learned potential, ±0.02 eV)

**CNc1nc([Si](C)(C)COC)cc2cc(C(=O)O)ccc12**

ion formed: atom, deprotonation enthalpy (eV)
CNc1nc([Si](C)(C)COC)cc2cc(C(=O)[O-])ccc12: O, 14.491
C[N-]c1nc([Si](C)(C)COC)cc2cc(C(=O)O)ccc12: N, 14.960

**C=Cc1cccc(NCC#N)c1**

C=Cc1cccc([N-]CC#N)c1: N, 15.147
C=Cc1cccc(N[CH-]C#N)c1: C, 15.681

**CSCC(=N)C(C)=O**

[CH2-]C(=O)C(=N)CSC: C, 15.354

**CP(C)C(Br)CB(O)O**

CP(C)C(Br)CB([O-])O: O, 15.119